Reaction enthalpies from bond strengths (calculated, gas phase, 298.15 K, bond dissociation enthalpies in kcal/mol, machine-learned potential, ±0.5 kcal/mol)

C=CC(Br)C=O + chloromethane, CCl -> CC=CC(Br)C=O + hydrogen chloride, Cl
Broken: C-H in C=CC(Br)C=O 111.7, C-Cl in chloromethane, CCl 83.6
Formed: C-C in CC=CC(Br)C=O 103.0, H-Cl in hydrogen chloride, Cl 103.0
ΔH = 195.3 - 206.0 = -10.7 kcal/mol

C=CC(C#CC)C=O + chlorine, ClCl -> C=CC(Cl)C=O + CC#CCl
Broken: C-C in C=CC(C#CC)C=O 102.7, Cl-Cl in chlorine, ClCl 57.8
Formed: C-Cl in C=CC(Cl)C=O 62.2, C-Cl in CC#CCl 109.7
ΔH = 160.5 - 171.9 = -11.4 kcal/mol

C=CC(C=C)C=O + hydrogen peroxide, OO -> formic acid, O=CO + C=CC(O)C=C
Broken: C-C in C=CC(C=C)C=O 56.7, O-O in hydrogen peroxide, OO 50.1
Formed: C-O in formic acid, O=CO 109.2, C-O in C=CC(O)C=C 70.4
ΔH = 106.8 - 179.6 = -72.8 kcal/mol